## Isomers, computed (isolated molecules, 298.15 K)

### C13H13FN2 (±0.7 kcal/mol)

isomer	ΔH relative to the lowest isomer listed (kcal/mol)
CC(C)c1nccc(-c2ccc(F)cc2)n1	0.0
N[C@H](Cc1ccncc1)c1ccc(F)cc1	8.5
Fc1ccc(-c2cc(C3CCC3)n[nH]2)cc1	31.5
C=C[C@H](N/C=C/CC#N)c1ccc(F)cc1	41.7

### C19H34ClNOSSi (±0.3 kcal/mol)

isomer	ΔH relative to the lowest isomer listed (kcal/mol)
CCO[C@H]1CCC[C@H]1C[C@H]1CC[C@](Cl)([Si](C)(C)CC#N)[C@@H](SC)C1	0.0
CCO[C@H]1CCC[C@H]1C[C@@H]1CC[C@@](Cl)([Si](C)(C)CC#N)[C@H](SC)C1	1.5
CCO[C@H]1CCC[C@H]1C[C@@H]1CC[C@](Cl)([Si](C)(C)CC#N)[C@H](SC)C1	2.3
CCO[C@H]1CCC[C@@H]1C[C@H]1CC[C@](Cl)([Si](C)(C)CC#N)[C@H](SC)C1	3.0

### C7H9FO2 (±0.2 kcal/mol)

isomer	ΔH relative to the lowest isomer listed (kcal/mol)
O=C(O)C/C=C/[C@H]1C[C@@H]1F	0.0
O=C(O)C/C=C/[C@H]1C[C@H]1F	0.2
O=C(O)C/C=C\[C@H]1C[C@H]1F	1.4
O=C(O)C/C=C\[C@H]1C[C@@H]1F	1.5

### C10H8BrNO2 (±0.2 kcal/mol)

isomer	ΔH relative to the lowest isomer listed (kcal/mol)
C=C(Br)/C=C/c1ccc([N+](=O)[O-])cc1	0.0
C=C(Br)/C=C\c1ccc([N+](=O)[O-])cc1	5.1

### C13H23NO4SSi (±0.3 kcal/mol)

isomer	ΔH relative to the lowest isomer listed (kcal/mol)
C[Si](C)(C)[C@H]1C[C@]2(C=O)CC[C@]2(S(C)(=O)=O)[C@@H]1C(N)=O	0.0
C[Si](C)(C)[C@H]1C[C@]2(C=O)CC[C@]2(S(C)(=O)=O)[C@H]1C(N)=O	4.8
C[Si](C)(C)[C@H]1C[C@@]2(C=O)CC[C@]2(S(C)(=O)=O)[C@@H]1C(N)=O	35.1
C[Si](C)(C)[C@H]1C[C@@]2(C=O)CC[C@]2(S(C)(=O)=O)[C@H]1C(N)=O	41.5

### C11H12O (±0.2 kcal/mol)

isomer	ΔH relative to the lowest isomer listed (kcal/mol)
O/C=C\C=C\Cc1ccccc1	0.0
O/C=C/C=C/Cc1ccccc1	0.3
O/C=C/C=C\Cc1ccccc1	1.2
O/C=C\C=C/Cc1ccccc1	1.4

### C12H10ClNO2 (±0.3 kcal/mol)

isomer	ΔH relative to the lowest isomer listed (kcal/mol)
C=C[C@H]1C(=O)NC(=O)[C@@H]1c1ccc(Cl)cc1	0.0
C=C[C@H]1C(=O)NC(=O)[C@H]1c1ccc(Cl)cc1	1.5

### C6H6F2O2 (±0.2 kcal/mol)

isomer	ΔH relative to the lowest isomer listed (kcal/mol)
C=C/C=C(/C(=O)O)C(F)F	0.0
C=C/C=C(\C(=O)O)C(F)F	0.7